**Calculated bond strengths (isolated molecules, 298.15 K, some bonds left out, ±0.5 kcal/mol)**

C(Cc1ccccc1)=NCC1CC1

| bond | radicals formed | bond dissociation enthalpy (kcal/mol) |
| --- | --- | --- |
| C-C | [CH]=NCC1CC1 + [CH2]c1ccccc1 | 78.4 |
| C-C | [CH2]C=NCC1CC1 + [c]1ccccc1 | 92.2 |
| C-N | [N]=CCc1ccccc1 + [CH2]C1CC1 | 73.2 |
| C-C | [CH2]N=CCc1ccccc1 + [CH]1CC1 | 87.8 |
| C-H | [C](Cc1ccccc1)=NCC1CC1 + [H] | 98.0 |
| C-H | [CH](C=NCC1CC1)c1ccccc1 + [H] | 85.1 |
| C-H | [c]1ccccc1CC=NCC1CC1 + [H] | 112.6 |
| C-H | [c]1cccc(CC=NCC2CC2)c1 + [H] | 112.5 |
| C-H | [c]1ccc(CC=NCC2CC2)cc1 + [H] | 112.9 |
| C-H | [CH](N=CCc1ccccc1)C1CC1 + [H] | 84.0 |
| C-H | C(Cc1ccccc1)=NC[C]1CC1 + [H] | 107.0 |
| C-H | [CH]1CC1CN=CCc1ccccc1 + [H] | 108.8 |

C=C(C)C=NCC(C)=O

| bond | radicals formed | bond dissociation enthalpy (kcal/mol) |
| --- | --- | --- |
| C-C | C=[C]C=NCC(C)=O + [CH3] | 97.5 |
| C-C | C=[C]C + [CH]=NCC(C)=O | 103.8 |
| C-N | C=C(C)C=[N] + [CH2]C(C)=O | 70.3 |
| C-C | [CH2]N=CC(=C)C + C[C]=O | 66.7 |
| C-C | C=C(C)C=NC[C]=O + [CH3] | 85.7 |
| C-H | [CH]=C(C)C=NCC(C)=O + [H] | 112.7 |
| C-H | [CH2]C(=C)C=NCC(C)=O + [H] | 90.5 |
| C-H | C=C(C)[C]=NCC(C)=O + [H] | 99.2 |
| C-H | C=C(C)C=N[CH]C(C)=O + [H] | 77.8 |
| C-H | [CH2]C(=O)CN=CC(=C)C + [H] | 95.8 |

C=C(C)C=NCCc1ccccc1

| bond | radicals formed | bond dissociation enthalpy (kcal/mol) |
| --- | --- | --- |
| C-C | C=[C]C=NCCc1ccccc1 + [CH3] | 97.1 |
| C-C | C=[C]C + [CH]=NCCc1ccccc1 | 103.7 |
| C-N | C=C(C)C=[N] + [CH2]Cc1ccccc1 | 78.4 |
| C-C | [CH2]N=CC(=C)C + [CH2]c1ccccc1 | 62.7 |
| C-C | [CH2]CN=CC(=C)C + [c]1ccccc1 | 104.4 |
| C-H | [CH]=C(C)C=NCCc1ccccc1 + [H] | 112.7 |
| C-H | [CH2]C(=C)C=NCCc1ccccc1 + [H] | 90.4 |
| C-H | C=C(C)[C]=NCCc1ccccc1 + [H] | 99.1 |
| C-H | C=C(C)C=N[CH]Cc1ccccc1 + [H] | 82.1 |
| C-H | C=C(C)C=NC[CH]c1ccccc1 + [H] | 90.3 |
| C-H | C=C(C)C=NCCc1[c]cccc1 + [H] | 113.0 |
| C-H | C=C(C)C=NCCc1c[c]ccc1 + [H] | 112.5 |
| C-H | C=C(C)C=NCCc1cc[c]cc1 + [H] | 112.8 |

C=C(C)C=NCOC(C)=O

| bond | radicals formed | bond dissociation enthalpy (kcal/mol) |
| --- | --- | --- |
| C-C | C=[C]C=NCOC(C)=O + [CH3] | 97.7 |
| C-C | C=[C]C + [CH]=NCOC(C)=O | 104.3 |
| C-N | C=C(C)C=[N] + [CH2]OC(C)=O | 77.4 |
| C-O | [CH2]N=CC(=C)C + CC([O])=O | 73.8 |
| C-O | C=C(C)C=NC[O] + C[C]=O | 97.5 |
| C-C | C=C(C)C=NCO[C]=O + [CH3] | 93.8 |
| C-H | [CH]=C(C)C=NCOC(C)=O + [H] | 112.7 |
| C-H | [CH2]C(=C)C=NCOC(C)=O + [H] | 90.5 |
| C-H | C=C(C)[C]=NCOC(C)=O + [H] | 99.6 |
| C-H | C=C(C)C=N[CH]OC(C)=O + [H] | 79.2 |
| C-H | [CH2]C(=O)OCN=CC(=C)C + [H] | 98.8 |

C=C(C)CN=CS(C)=O

| bond | radicals formed | bond dissociation enthalpy (kcal/mol) |
| --- | --- | --- |
| C-C | C=[C]CN=CS(C)=O + [CH3] | 101.1 |
| C-C | C=[C]C + [CH2]N=CS(C)=O | 85.8 |
| C-S | [CH]=NCC(=C)C + C[S]=O | 50.0 |
| C-S | C=C(C)CN=C[S]=O + [CH3] | 51.1 |
| C-H | [CH]=C(C)CN=CS(C)=O + [H] | 112.3 |
| C-H | [CH2]C(=C)CN=CS(C)=O + [H] | 89.2 |
| C-H | C=C(C)[CH]N=CS(C)=O + [H] | 78.0 |
| C-H | C=C(C)CN=[C]S(C)=O + [H] | 94.9 |
| C-H | [CH2]S(=O)C=NCC(=C)C + [H] | 101.5 |

C=CC=NC

| bond | radicals formed | bond dissociation enthalpy (kcal/mol) |
| --- | --- | --- |
| C-C | [CH]=C + [CH]=NC | 103.9 |
| C-N | C=CC=[N] + [CH3] | 75.9 |
| C-H | [CH]=CC=NC + [H] | 111.7 |
| C-H | C=[C]C=NC + [H] | 105.9 |
| C-H | C=C[C]=NC + [H] | 96.9 |
| C-H | [CH2]N=CC=C + [H] | 83.4 |

C=CC=NCC#N

| bond | radicals formed | bond dissociation enthalpy (kcal/mol) |
| --- | --- | --- |
| C-C | [CH]=C + [CH]=NCC#N | 105.6 |
| C-N | C=CC=[N] + [CH2]C#N | 66.4 |
| C-C | [CH2]N=CC=C + [C]#N | 99.9 |
| C-H | [CH]=CC=NCC#N + [H] | 111.9 |
| C-H | C=[C]C=NCC#N + [H] | 105.0 |
| C-H | C=C[C]=NCC#N + [H] | 99.1 |
| C-H | C=CC=N[CH]C#N + [H] | 79.0 |

C=CC=NCC(C)=O

| bond | radicals formed | bond dissociation enthalpy (kcal/mol) |
| --- | --- | --- |
| C-C | [CH]=C + [CH]=NCC(C)=O | 105.1 |
| C-N | C=CC=[N] + [CH2]C(C)=O | 70.2 |
| C-C | [CH2]N=CC=C + C[C]=O | 65.6 |
| C-C | C=CC=NC[C]=O + [CH3] | 85.8 |
| C-H | [CH]=CC=NCC(C)=O + [H] | 111.9 |
| C-H | C=[C]C=NCC(C)=O + [H] | 105.4 |
| C-H | C=C[C]=NCC(C)=O + [H] | 98.8 |
| C-H | C=CC=N[CH]C(C)=O + [H] | 77.2 |
| C-H | [CH2]C(=O)CN=CC=C + [H] | 95.8 |